## Reaction enthalpies from bond strengths, computed (isolated molecules, 298.15 K, bond dissociation enthalpies in kJ/mol, ±2 kJ/mol)

CC=C=CF + [H][H] → F + C=C=CC; broken F-C in CC=C=CF 409, H-H in [H][H] 435; formed F-H in F 570, C-H in C=C=CC 376; ΔH 844 - 946 = -102 kJ/mol

CC#CCC(Cl)CO + ClCl → CC#CCl + OCC(Cl)CCl; broken C-C in CC#CCC(Cl)CO 518, Cl-Cl in ClCl 242; formed C-Cl in CC#CCl 459, C-Cl in OCC(Cl)CCl 349; ΔH 760 - 808 = -48 kJ/mol

C=CC=C(C#CC)C=O + [H][H] → C#CC(C=O)=CC=C + C; broken C-C in C=CC=C(C#CC)C=O 514, H-H in [H][H] 435; formed C-H in C#CC(C=O)=CC=C 542, C-H in C 438; ΔH 949 - 980 = -31 kJ/mol

CC(C)(C)C1CCCS1 + N → NC1CCCS1 + CC(C)C; broken C-C in CC(C)(C)C1CCCS1 326, N-H in N 449; formed C-N in NC1CCCS1 334, C-H in CC(C)C 405; ΔH 775 - 739 = 36 kJ/mol

[C-]#[N+]CCC#C + ClCl → C#CCCl + [C-]#[N+]CCl; broken C-C in [C-]#[N+]CCC#C 306, Cl-Cl in ClCl 242; formed C-Cl in C#CCCl 291, C-Cl in [C-]#[N+]CCl 307; ΔH 548 - 598 = -50 kJ/mol

Cc1c[nH]c(CN)n1 + CCl → C + Cc1nc(CN)[nH]c1Cl; broken H-C in Cc1c[nH]c(CN)n1 502, C-Cl in CCl 350; formed H-C in C 438, C-Cl in Cc1nc(CN)[nH]c1Cl 426; ΔH 852 - 864 = -12 kJ/mol

CC(=O)NCC=[N+]=[N-] + BrBr → CC(=O)NCBr + [N-]=[N+]=CBr; broken C-C in CC(=O)NCC=[N+]=[N-] 334, Br-Br in BrBr 192; formed C-Br in CC(=O)NCBr 270, C-Br in [N-]=[N+]=CBr 251; ΔH 526 - 521 = 5 kJ/mol

CC(=O)OCO[N+](=O)[O-] + [H][H] → CC(=O)OCO + O=[NH+][O-]; broken O-N in CC(=O)OCO[N+](=O)[O-] 157, H-H in [H][H] 435; formed O-H in CC(=O)OCO 450, N-H in O=[NH+][O-] 294; ΔH 592 - 744 = -152 kJ/mol